**Proton affinities of C=C(C)C1CCC(N(C)C)C1=O, calculated (gas phase, 298.15 K, ±0.02 eV)**

ion formed: atom, proton affinity (eV)
C=C(C)C1CCC([NH+](C)C)C1=O: N, 10.077